# Tautomers (computed, gas phase, 298.15 K, ±0.5 kcal/mol)

tautomer A: tautomer B | ΔH (A to B) (kcal/mol) | ΔG (A to B) (kcal/mol)
CC(O)=Nc1cc([N+](=O)[O-])on1: CC(=O)Nc1cc([N+](=O)[O-])on1 | -6.6 | -7.5
CC(=O)N=c1cc([N+](=O)[O-])o[nH]1: CC(=O)Nc1cc([N+](=O)[O-])on1 | -17.8 | -17.9
C=C(O)N=c1cc([N+](=O)[O-])o[nH]1: CC(=O)Nc1cc([N+](=O)[O-])on1 | -39.9 | -40.8
C=C(O)Nc1cc([N+](=O)[O-])on1: CC(=O)Nc1cc([N+](=O)[O-])on1 | -23.9 | -24.4